Proton affinities, calculated (gas phase, 298.15 K, from a machine-learned potential, ±0.02 eV)

CC(=O)NC(C)N:

ion formed         atom  proton affinity (eV)
CC(=O)NC(C)[NH3+]  N     9.758
CC(=[OH+])NC(C)N   O     9.428

CC(=O)NCC(N)CF:

ion formed           atom  proton affinity (eV)
CC(=O)NCC([NH3+])CF  N     9.959
CC(=[OH+])NCC(N)CF   O     9.507

CC(=O)NCCN:

ion formed       atom  proton affinity (eV)
CC(=O)NCC[NH3+]  N     10.060

CC(=O)OCC(C)N:

ion formed          atom  proton affinity (eV)
CC(=O)OCC(C)[NH3+]  N     9.828

CC(=O)OCC(N)CO:

ion formed           atom  proton affinity (eV)
CC(=O)OCC([NH3+])CO  N     9.889

CC(C)(C)CC(N)CN:

ion formed            atom  proton affinity (eV)
CC(C)(C)CC([NH3+])CN  N     10.103
CC(C)(C)CC(N)C[NH3+]  N     9.969